A distorted molecule: calculated positions (Å), relaxed positions (Å), forces (eV/Å, ±0.009) and work on the way back, half of force times distance (eV); atoms in the order of the SMILES, hydrogens last

## C=CC[C@@H](C=C)OC/C=C/[S@@](C)=O

| atom | x (Å) | y (Å) | z (Å) | x0 (Å) | y0 (Å) | z0 (Å) | Fx (eV/Å) | Fy (eV/Å) | Fz (eV/Å) | work (eV) |
| --- | --- | --- | --- | --- | --- | --- | --- | --- | --- | --- |
| C1 | -2.484 | 3.228 | 1.491 | -2.536 | 3.209 | 1.480 | -2.532 | 1.321 | -0.766 | 0.057 |
| C2 | -1.230 | 2.926 | 1.677 | -1.249 | 2.919 | 1.663 | -0.875 | -0.666 | 0.403 | 0.008 |
| C3 | -0.761 | 1.656 | 2.182 | -0.754 | 1.611 | 2.195 | -0.503 | -2.133 | 1.146 | 0.054 |
| C4 | 0.062 | 0.900 | 1.178 | 0.095 | 0.849 | 1.185 | 1.482 | -0.916 | 0.733 | 0.050 |
| C5 | 1.378 | 1.597 | 0.889 | 1.359 | 1.576 | 0.842 | -5.557 | -2.211 | -5.087 | 0.196 |
| C6 | 1.696 | 1.910 | -0.345 | 1.664 | 2.002 | -0.383 | 1.251 | 2.447 | -1.915 | 0.129 |
| O7 | 0.322 | -0.364 | 1.839 | 0.385 | -0.405 | 1.801 | 0.789 | -0.685 | -0.982 | 0.058 |
| C8 | 1.005 | -1.325 | 0.947 | 1.013 | -1.334 | 0.937 | -1.542 | 0.605 | 1.753 | -0.018 |
| C9 | 0.142 | -1.698 | -0.169 | 0.115 | -1.759 | -0.185 | -1.160 | -1.335 | -2.775 | 0.079 |
| C10 | 0.511 | -1.665 | -1.501 | 0.478 | -1.726 | -1.465 | -3.365 | -1.592 | 3.266 | 0.163 |
| S11 | -0.676 | -2.244 | -2.713 | -0.682 | -2.203 | -2.721 | 1.026 | 0.682 | -1.202 | 0.016 |
| C12 | 0.133 | -3.724 | -3.261 | 0.254 | -3.622 | -3.310 | 4.888 | 6.079 | -3.409 | 0.689 |
| O13 | -1.854 | -2.798 | -2.084 | -1.881 | -2.735 | -2.038 | -1.759 | -0.198 | 1.429 | 0.050 |
| H14 | -2.855 | 4.195 | 1.058 | -2.847 | 4.166 | 1.089 | 0.727 | -0.990 | 0.477 | 0.025 |
| H15 | -3.277 | 2.531 | 1.721 | -3.311 | 2.494 | 1.723 | -0.022 | -0.139 | 0.152 | 0.003 |
| H16 | -0.532 | 3.600 | 1.386 | -0.500 | 3.660 | 1.405 | 2.179 | 2.026 | -0.716 | 0.089 |
| H17 | -1.619 | 0.966 | 2.435 | -1.595 | 0.977 | 2.475 | 0.757 | 0.838 | -0.082 | 0.012 |
| H18 | -0.124 | 1.730 | 3.087 | -0.147 | 1.768 | 3.091 | -0.407 | 0.174 | -0.340 | 0.007 |
| H19 | -0.473 | 0.673 | 0.259 | -0.488 | 0.689 | 0.271 | -0.132 | 0.395 | -0.207 | 0.003 |
| H20 | 2.013 | 1.798 | 1.555 | 2.039 | 1.751 | 1.670 | 4.497 | 1.417 | 5.747 | 0.356 |
| H21 | 1.053 | 1.821 | -1.215 | 0.993 | 1.830 | -1.215 | -0.153 | -0.452 | 0.262 | 0.003 |
| H22 | 2.562 | 2.610 | -0.558 | 2.577 | 2.544 | -0.583 | -0.707 | -1.262 | 0.378 | 0.032 |
| H23 | 1.242 | -2.174 | 1.593 | 1.249 | -2.192 | 1.565 | -0.144 | 0.084 | -0.122 | 0.000 |
| H24 | 1.886 | -0.930 | 0.549 | 1.949 | -0.930 | 0.539 | 1.631 | 0.856 | -0.289 | 0.053 |
| H25 | -0.871 | -2.149 | 0.047 | -0.880 | -2.111 | 0.063 | 1.096 | 0.646 | -0.227 | 0.006 |
| H26 | 1.391 | -1.330 | -1.884 | 1.434 | -1.350 | -1.813 | 2.444 | 1.029 | -0.890 | 0.011 |
| H27 | 1.253 | -3.304 | -3.744 | 1.228 | -3.292 | -3.668 | -2.874 | -1.307 | 1.461 | 0.084 |
| H28 | 0.305 | -4.301 | -2.494 | 0.353 | -4.325 | -2.488 | 0.708 | -3.372 | 3.834 | 0.069 |
| H29 | -0.342 | -4.060 | -4.091 | -0.316 | -4.061 | -4.125 | -1.740 | -1.343 | -2.032 | 0.013 |

Sum of the work: 2.294 eV. Energy above the relaxed shape: 2.288 eV